Calculated bond dissociation enthalpy by substituent (isolated molecules, 298.15 K, ±0.6 kcal/mol)

substituent: molecule | product | bond dissociation enthalpy (kcal/mol)
- vinyl: C=CCOC(=O)C(O)N(C)C | C=C[CH]OC(=O)C(O)N(C)C + [H] | 84.2
- formyl: CN(C)C(O)C(=O)OCC=O | CN(C)C(O)C(=O)O[CH]C=O + [H] | 91.9
- acetyl: CC(=O)COC(=O)C(O)N(C)C | CC(=O)[CH]OC(=O)C(O)N(C)C + [H] | 94.1
- methoxycarbonyl: COC(=O)COC(=O)C(O)N(C)C | COC(=O)[CH]OC(=O)C(O)N(C)C + [H] | 94.1
- mercapto: CN(C)C(O)C(=O)OCS | CN(C)C(O)C(=O)O[CH]S + [H] | 94.8
- amino: CN(C)C(O)C(=O)OCN | CN(C)C(O)C(=O)O[CH]N + [H] | 97.0
- benzyl: CN(C)C(O)C(=O)OCCc1ccccc1 | CN(C)C(O)C(=O)O[CH]Cc1ccccc1 + [H] | 97.5
- methyl: CCOC(=O)C(O)N(C)C | C[CH]OC(=O)C(O)N(C)C + [H] | 98.1
- hydroxy: CN(C)C(O)C(=O)OCO | CN(C)C(O)C(=O)O[CH]O + [H] | 98.3
- isopropyl: CC(C)COC(=O)C(O)N(C)C | CC(C)[CH]OC(=O)C(O)N(C)C + [H] | 98.8
- methoxy: COCOC(=O)C(O)N(C)C | CO[CH]OC(=O)C(O)N(C)C + [H] | 98.9
- chloro: CN(C)C(O)C(=O)OCCl | CN(C)C(O)C(=O)O[CH]Cl + [H] | 99.1
- tert-butyl: CN(C)C(O)C(=O)OCC(C)(C)C | CN(C)C(O)C(=O)O[CH]C(C)(C)C + [H] | 99.2
- aminomethyl: CN(C)C(O)C(=O)OCCN | CN(C)C(O)C(=O)O[CH]CN + [H] | 99.6
- H: COC(=O)C(O)N(C)C | [CH2]OC(=O)C(O)N(C)C + [H] | 99.8
- nitro: CN(C)C(O)C(=O)OC[N+](=O)[O-] | CN(C)C(O)C(=O)O[CH][N+](=O)[O-] + [H] | 100.0
- hydroxymethyl: CN(C)C(O)C(=O)OCCO | CN(C)C(O)C(=O)O[CH]CO + [H] | 100.1
- bromo: CN(C)C(O)C(=O)OCBr | CN(C)C(O)C(=O)O[CH]Br + [H] | 100.1
- trifluoromethyl: CN(C)C(O)C(=O)OCC(F)(F)F | CN(C)C(O)C(=O)O[CH]C(F)(F)F + [H] | 100.6
- fluoro: CN(C)C(O)C(=O)OCF | CN(C)C(O)C(=O)O[CH]F + [H] | 102.0